Computed reaction enthalpies from bond strengths (gas phase, 298.15 K, bond dissociation enthalpies in kcal/mol, ±0.5 kcal/mol)

C=CC(=O)Cc1ccc(C)cc1 + Cl (hydrogen chloride) → C=CC(=O)Cc1ccc(C)cc1Cl + [H][H] (hydrogen)
Broken: C-H in C=CC(=O)Cc1ccc(C)cc1 112.3, Cl-H in Cl (hydrogen chloride) 103.0
Formed: C-Cl in C=CC(=O)Cc1ccc(C)cc1Cl 97.2, H-H in [H][H] (hydrogen) 104.1
ΔH = 215.3 - 201.3 = 14.0 kcal/mol

C=CCC(=O)CC(C)C + O (water) → CC(C)CO + C=CCC=O
Broken: C-C in C=CCC(=O)CC(C)C 84.2, O-H in O (water) 118.6
Formed: C-O in CC(C)CO 94.4, C-H in C=CCC=O 88.8
ΔH = 202.8 - 183.2 = 19.6 kcal/mol

C=CCC(=O)CC1CO1 + S (hydrogen sulfide) → O=C(CS)CC1CO1 + C=C (ethylene)
Broken: C-C in C=CCC(=O)CC1CO1 93.9, S-H in S (hydrogen sulfide) 90.9
Formed: C-S in O=C(CS)CC1CO1 68.4, C-H in C=C (ethylene) 110.5
ΔH = 184.8 - 178.9 = 5.9 kcal/mol